## Isomers of C6H8F3NO (calculated, gas phase, 298.15 K, machine-learned potential, ±0.9 kJ/mol)

| isomer | relative enthalpy (kJ/mol) |
| --- | --- |
| FC(F)(F)O[C@H]1N[C@@H]1C1CC1 | 0 |
| FC(F)(F)O[C@H]1N[C@H]1C1CC1 | 1 |